## Computed bond strengths of CS(=O)(=O)c1cccc(C(=O)CBr)c1 (isolated molecules, 298.15 K, machine-learned potential, ±0.03 eV)

bond  radicals formed                         bond dissociation enthalpy (eV)
C-S   [CH3] + O=C(CBr)c1cccc([S](=O)=O)c1     3.143
C-S   C[S](=O)=O + O=C(CBr)c1c[c]ccc1         3.593
C-C   CS(=O)(=O)c1c[c]ccc1 + O=[C]CBr         4.221
C-C   CS(=O)(=O)c1cccc([C]=O)c1 + [CH2]Br     3.580
C-Br  [CH2]C(=O)c1cccc(S(C)(=O)=O)c1 + [Br]   2.706
C-H   [CH2]S(=O)(=O)c1cccc(C(=O)CBr)c1 + [H]  4.530
C-H   CS(=O)(=O)c1[c]ccc(C(=O)CBr)c1 + [H]    4.979
C-H   CS(=O)(=O)c1c[c]cc(C(=O)CBr)c1 + [H]    4.920
C-H   CS(=O)(=O)c1cc[c]c(C(=O)CBr)c1 + [H]    4.911
C-H   CS(=O)(=O)c1cccc(C(=O)[CH]Br)c1 + [H]   3.985
C-H   CS(=O)(=O)c1[c]c(C(=O)CBr)ccc1 + [H]    4.910